Electron affinities of radicals (calculated, isolated molecules, 298.15 K, machine-learned potential, ±0.019 eV)

radical: anion, electron affinity (eV)
CC(C)c1nc([NH])cs1: CC(C)c1nc([NH-])cs1, 1.486
C=C(C)C(C)[NH]: C=C(C)C(C)[NH-], 1.019
O=C[CH]N=CCCl: O=C[CH-]N=CCCl, 2.400
C=C=CCCC[O]: C=C=CCCC[O-], 2.002